Computed proton affinities (gas phase, 298.15 K, ±0.5 kcal/mol)

**COCCC(CO)S(C)(=O)=O**

ion formed               atom  proton affinity (kcal/mol)
C[OH+]CCC(CO)S(C)(=O)=O  O     213.9

**C#Cc1ccc2nc(C=O)[nH]c2c1**

ion formed                    atom  proton affinity (kcal/mol)
C#Cc1ccc2[nH+]c(C=O)[nH]c2c1  N     217.0
C#Cc1ccc2nc(C=[OH+])[nH]c2c1  O     200.2

**2-methylsulfonyloxyfuran, CS(=O)(=O)Oc1ccco1**

ion formed              atom  proton affinity (kcal/mol)
CS(=O)(=[OH+])Oc1ccco1  O     185.3
CS(=O)(=O)[OH+]c1ccco1  O     171.0

**CC(=O)Nc1cc(C)cc(Cc2ccccc2)c1**

ion formed                         atom  proton affinity (kcal/mol)
CC(=[OH+])Nc1cc(C)cc(Cc2ccccc2)c1  O     220.3

**O=[N+]([O-])C1CC(C(F)(F)F)CO1**

ion formed                         atom  proton affinity (kcal/mol)
O=[N+]([O-])C1CC(C(F)(F)F)C[OH+]1  O     178.5

**CC(=O)NCC#CCC(=O)O**

ion formed              atom  proton affinity (kcal/mol)
CC(=[OH+])NCC#CCC(=O)O  O     221.2

**NC(=O)CC1CCC1**

ion formed         atom  proton affinity (kcal/mol)
NC(=[OH+])CC1CCC1  O     213.4

**C(#Cc1cnncn1)c1ccccc1**

ion formed                 atom  proton affinity (kcal/mol)
C(#Cc1cn[nH+]cn1)c1ccccc1  N     219.7
C(#Cc1c[nH+]ncn1)c1ccccc1  N     213.8
C(#Cc1cnnc[nH+]1)c1ccccc1  N     210.3

**COc1c[nH]c(C=Cc2ccccc2)c1**

ion formed                     atom  proton affinity (kcal/mol)
C[OH+]c1c[nH]c(C=Cc2ccccc2)c1  O     193.5

**C[Si](C)(C)CCOc1scc(Oc2cccnc2)c1F**

ion formed                             atom  proton affinity (kcal/mol)
C[Si](C)(C)CCOc1scc(Oc2ccc[nH+]c2)c1F  N     228.3
C[Si](C)(C)CC[OH+]c1scc(Oc2cccnc2)c1F  O     191.6
C[Si](C)(C)CCOc1scc([OH+]c2cccnc2)c1F  O     182.5

**C=CCS(=O)(=O)NCC1CC1**

ion formed                atom  proton affinity (kcal/mol)
C=CCS(=O)(=[OH+])NCC1CC1  O     199.1

**OC(O)(CCl)c1ccncc1**

ion formed               atom  proton affinity (kcal/mol)
OC(O)(CCl)c1cc[nH+]cc1   N     223.5
OC([OH2+])(CCl)c1ccncc1  O     182.7